Conformers (calculated, gas phase, atoms numbered as in the SMILES, hydrogens last, ±0.004 eV)

**CP(C)C[C@@H](Cl)C(N)=O**

| conformer | shape | energy above the lowest (eV) |
| --- | --- | --- |
| 1 | C1-P2-C4-C5 103°; P2-C4-C5-Cl6 -63°; C4-C5-C7-N8 -129°; C5-C7-N8-H19 174° | 0.000 |
| 2 | C1-P2-C4-C5 162°; P2-C4-C5-Cl6 65°; C4-C5-C7-N8 -113°; C5-C7-N8-H19 -178° | 0.005 |
| 3 | C1-P2-C4-C5 -171°; P2-C4-C5-Cl6 169°; C4-C5-C7-N8 -88°; C5-C7-N8-H19 -19° | 0.018 |
| 4 | C1-P2-C4-C5 72°; P2-C4-C5-Cl6 65°; C4-C5-C7-N8 -109°; C5-C7-N8-H19 -178° | 0.025 |
| 5 | C1-P2-C4-C5 86°; P2-C4-C5-Cl6 161°; C4-C5-C7-N8 158°; C5-C7-N8-H19 168° | 0.068 |

**CP(C)C[C@@H](Cl)CN**

| conformer | shape | energy above the lowest (eV) |
| --- | --- | --- |
| 1 | C1-P2-C4-C5 -177°; P2-C4-C5-Cl6 170°; C4-C5-C7-N8 174°; C5-C7-N8-H20 67° | 0.000 |
| 2 | C1-P2-C4-C5 99°; P2-C4-C5-Cl6 175°; C4-C5-C7-N8 -56°; C5-C7-N8-H20 -64° | 0.003 |
| 3 | C1-P2-C4-C5 178°; P2-C4-C5-Cl6 170°; C4-C5-C7-N8 -57°; C5-C7-N8-H20 171° | 0.004 |
| 4 | C1-P2-C4-C5 -178°; P2-C4-C5-Cl6 170°; C4-C5-C7-N8 178°; C5-C7-N8-H20 56° | 0.009 |
| 5 | C1-P2-C4-C5 165°; P2-C4-C5-Cl6 66°; C4-C5-C7-N8 178°; C5-C7-N8-H20 58° | 0.013 |

**CP(C)C[C@@H](Cl)c1cccs1**

| conformer | shape | energy above the lowest (eV) |
| --- | --- | --- |
| 1 | C1-P2-C4-C5 90°; P2-C4-C5-Cl6 173°; C4-C5-C7-C8 108° | 0.000 |
| 2 | C1-P2-C4-C5 91°; P2-C4-C5-Cl6 173°; C4-C5-C7-C8 -67° | 0.039 |
| 3 | C1-P2-C4-C5 -173°; P2-C4-C5-Cl6 176°; C4-C5-C7-C8 128° | 0.061 |
| 4 | C1-P2-C4-C5 163°; P2-C4-C5-Cl6 65°; C4-C5-C7-C8 135° | 0.069 |
| 5 | C1-P2-C4-C5 -37°; P2-C4-C5-Cl6 169°; C4-C5-C7-C8 126° | 0.079 |

**CP(C)C[C@@H](F)Cl**

| conformer | shape | energy above the lowest (eV) |
| --- | --- | --- |
| 1 | C1-P2-C4-C5 173°; P2-C4-C5-F6 63° | 0.000 |
| 2 | C1-P2-C4-C5 96°; P2-C4-C5-F6 172° | 0.014 |
| 3 | C1-P2-C4-C5 179°; P2-C4-C5-F6 65° | 0.059 |
| 4 | C1-P2-C4-C5 -49°; P2-C4-C5-F6 71° | 0.061 |
| 5 | C1-P2-C4-C5 85°; P2-C4-C5-F6 -57° | 0.062 |